Computed reaction thermochemistry (isolated molecules, 298.15 K, machine-learned potential, ±0.03 eV):

reaction,type,ΔH (eV),ΔG (eV),log10 K
CCOc1nonc1C#Cc1ncc(OC)o1 + ClCl -> CCOc1nonc1C#Cc1nc(Cl)c(OC)o1 + Cl,chlorination of the aromatic ring,-1.052,-1.038,17.5
CCOc1nonc1C#Cc1ncc(OC)o1 + [H][H] -> CCOc1nonc1C=Cc1ncc(OC)o1,hydrogenation of the C#C bond to C=C,-2.206,-1.801,30.4
CCOc1nonc1Cl + ClCl -> CC(Cl)Oc1nonc1Cl + Cl,chlorination of a saturated carbon,-1.281,-1.238,20.9
CCOc1nonc1Cl + ClCl -> ClCCOc1nonc1Cl + Cl,chlorination of a saturated carbon,-1.113,-1.079,18.2